Computed acidities (gas phase, 298.15 K, ±1.8 kJ/mol)

**C=CCSC=CN**

| ion formed | atom | deprotonation enthalpy (kJ/mol) |
| --- | --- | --- |
| C=CCSC=C[NH-] | N | 1515.0 |

**C=CCSC=CNC(C)=O**

| ion formed | atom | deprotonation enthalpy (kJ/mol) |
| --- | --- | --- |
| C=CCSC=C[N-]C(C)=O | N | 1449.5 |
| C=CCSC=CNC([CH2-])=O | C | 1517.3 |

**C=CCSC=CO**

| ion formed | atom | deprotonation enthalpy (kJ/mol) |
| --- | --- | --- |
| C=CCSC=C[O-] | O | 1450.0 |

**C=CCSC=CS**

| ion formed | atom | deprotonation enthalpy (kJ/mol) |
| --- | --- | --- |
| C=CCSC=C[S-] | S | 1413.4 |

**C=CCSC=CS(C)(=O)=O**

| ion formed | atom | deprotonation enthalpy (kJ/mol) |
| --- | --- | --- |
| C=CCSC=CS([CH2-])(=O)=O | C | 1517.8 |